## Calculated proton affinities (gas phase, 298.15 K, machine-learned potential, ±0.5 kcal/mol)

### CC(O)C(O)CCl

ion formed	atom	proton affinity (kcal/mol)
CC([OH2+])C(O)CCl	O	195.9
CC(O)C([OH2+])CCl	O	194.5

### CC(=O)NCOC(=O)CC(=O)O

ion formed	atom	proton affinity (kcal/mol)
CC(=[OH+])NCOC(=O)CC(=O)O	O	216.6
CC(=O)NCOC(=[OH+])CC(=O)O	O	208.9
CC(=O)NCOC(=O)CC(O)=[OH+]	O	208.4

### CC(=O)NCNc1cccc(C)c1

ion formed	atom	proton affinity (kcal/mol)
CC(=O)NC[NH2+]c1cccc(C)c1	N	225.4
CC(=[OH+])NCNc1cccc(C)c1	O	220.2

### C=CN(O)C(=O)O

ion formed	atom	proton affinity (kcal/mol)
C=CN(O)C(O)=[OH+]	O	198.6
C=CN(O)C(=O)[OH2+]	O	168.6

### c1ccc(Cc2ccno2)cc1

ion formed	atom	proton affinity (kcal/mol)
c1ccc(Cc2cc[nH+]o2)cc1	N	210.6

### CC(=O)SCC=O

ion formed	atom	proton affinity (kcal/mol)
CC(=[OH+])SCC=O	O	201.5
CC(=O)[SH+]CC=O	S	188.6

### CS(=O)(=O)c1ccccc1C#N

ion formed	atom	proton affinity (kcal/mol)
CS(=O)(=O)c1ccccc1C#[NH+]	N	194.8
CS(=O)(=[OH+])c1ccccc1C#N	O	192.9

### Cc1ccc(CC(N)c2ccco2)cc1

ion formed	atom	proton affinity (kcal/mol)
Cc1ccc(CC([NH3+])c2ccco2)cc1	N	226.9

### N#CCC(=O)c1ccccc1

ion formed	atom	proton affinity (kcal/mol)
[NH+]#CCC(=O)c1ccccc1	N	192.4
N#CCC(=[OH+])c1ccccc1	O	192.2

### CN=C(CCCl)C(C)C

ion formed	atom	proton affinity (kcal/mol)
C[NH+]=C(CCCl)C(C)C	N	231.6

### N#Cc1ccc(CO)s1

ion formed	atom	proton affinity (kcal/mol)
[NH+]#Cc1ccc(CO)s1	N	195.8
N#Cc1ccc(C[OH2+])s1	O	180.4

### NC(=O)c1cccc(NCCc2ccccc2)c1

ion formed	atom	proton affinity (kcal/mol)
NC(=[OH+])c1cccc(NCCc2ccccc2)c1	O	226.4
NC(=O)c1cccc([NH2+]CCc2ccccc2)c1	N	223.9